Reaction enthalpies from bond strengths, calculated (isolated molecules, 298.15 K, bond dissociation enthalpies in kcal/mol, machine-learned potential, ±0.5 kcal/mol)

Oc1cncc(F)c1 + hydrogen fluoride (F) -> Fc1cncc(F)c1 + water (O); broken C-O in Oc1cncc(F)c1 111.2, F-H in hydrogen fluoride (F) 136.3; formed C-F in Fc1cncc(F)c1 124.8, O-H in water (O) 118.6; ΔH 247.5 - 243.4 = 4.1 kcal/mol

NCCC(O)C(O)S + hydrogen peroxide (OO) -> OCC(O)C(O)S + NCO; broken C-C in NCCC(O)C(O)S 86.1, O-O in hydrogen peroxide (OO) 50.1; formed C-O in OCC(O)C(O)S 96.8, C-O in NCO 92.4; ΔH 136.2 - 189.2 = -53.0 kcal/mol

CCC=CCC(=O)OC + hydrogen peroxide (OO) -> COC(=O)O + CCC=CCO; broken C-C in CCC=CCC(=O)OC 78.6, O-O in hydrogen peroxide (OO) 50.1; formed C-O in COC(=O)O 111.9, C-O in CCC=CCO 79.4; ΔH 128.7 - 191.3 = -62.6 kcal/mol

CCOC(F)(F)F + methane (C) -> CC(C)OC(F)(F)F + hydrogen ([H][H]); broken C-H in CCOC(F)(F)F 98.8, C-H in methane (C) 104.7; formed C-C in CC(C)OC(F)(F)F 90.3, H-H in hydrogen ([H][H]) 104.1; ΔH 203.5 - 194.4 = 9.1 kcal/mol